Calculated conformers (gas phase, atoms numbered as in the SMILES, hydrogens last, ±0.4 kJ/mol)

**CN(Cc1ccc(C(F)(F)F)cc1)C(=O)CN**

{"conformer": "1", "shape": "C1-N2-C3-C4 -74°; N2-C3-C4-C5 -69°; C6-C7-C8-F9 -50°; C1-N2-C14-O15 172°; N2-C14-C16-N17 -174°", "delta_e_kj_per_mol": 0.00}
{"conformer": "2", "shape": "C1-N2-C3-C4 -73°; N2-C3-C4-C5 -63°; C6-C7-C8-F9 -42°; C1-N2-C14-O15 171°; N2-C14-C16-N17 -175°", "delta_e_kj_per_mol": 0.08}
{"conformer": "3", "shape": "C1-N2-C3-C4 -69°; N2-C3-C4-C5 -68°; C6-C7-C8-F9 -92°; C1-N2-C14-O15 169°; N2-C14-C16-N17 -177°", "delta_e_kj_per_mol": 0.10}
{"conformer": "4", "shape": "C1-N2-C3-C4 -71°; N2-C3-C4-C5 -74°; C6-C7-C8-F9 -30°; C1-N2-C14-O15 168°; N2-C14-C16-N17 -179°", "delta_e_kj_per_mol": 0.14}
{"conformer": "5", "shape": "C1-N2-C3-C4 77°; N2-C3-C4-C5 -113°; C6-C7-C8-F9 112°; C1-N2-C14-O15 -175°; N2-C14-C16-N17 174°", "delta_e_kj_per_mol": 0.22}

**C=Cc1cc(C(=O)Nc2nnncc2C(=O)OC)cc2nonc12**

{"conformer": "1", "shape": "C1-C2-C3-C4 -180°; C4-C5-C6-O7 -25°; C5-C6-N8-C9 -175°; C6-N8-C9-N10 141°; C13-C14-C15-O16 -34°", "delta_e_kj_per_mol": 0.00}
{"conformer": "2", "shape": "C1-C2-C3-C4 -180°; C4-C5-C6-O7 25°; C5-C6-N8-C9 178°; C6-N8-C9-N10 -142°; C13-C14-C15-O16 -136°", "delta_e_kj_per_mol": 0.15}
{"conformer": "3", "shape": "C1-C2-C3-C4 180°; C4-C5-C6-O7 -31°; C5-C6-N8-C9 170°; C6-N8-C9-N10 -143°; C13-C14-C15-O16 -132°", "delta_e_kj_per_mol": 5.18}
{"conformer": "4", "shape": "C1-C2-C3-C4 -21°; C4-C5-C6-O7 23°; C5-C6-N8-C9 177°; C6-N8-C9-N10 -142°; C13-C14-C15-O16 -135°", "delta_e_kj_per_mol": 7.59}
{"conformer": "5", "shape": "C1-C2-C3-C4 -180°; C4-C5-C6-O7 -150°; C5-C6-N8-C9 -172°; C6-N8-C9-N10 143°; C13-C14-C15-O16 132°", "delta_e_kj_per_mol": 7.87}

**C=Cc1cccnc1P(C)C**

{"conformer": "1", "shape": "C1-C2-C3-C4 -30°; N7-C8-P9-C10 105°", "delta_e_kj_per_mol": 0.00}
{"conformer": "2", "shape": "C1-C2-C3-C4 -23°; N7-C8-P9-C10 -47°", "delta_e_kj_per_mol": 2.71}
{"conformer": "3", "shape": "C1-C2-C3-C4 38°; N7-C8-P9-C10 -147°", "delta_e_kj_per_mol": 26.78}

**C1CO[C@H]2CCCS[C@@H]2C1**

{"conformer": "1", "shape": "C5 on C4 equatorial; S8 on C9 equatorial; O3 on C4 equatorial; C10 on C9 equatorial", "delta_e_kj_per_mol": 0.00}
{"conformer": "2", "shape": "differs in other angles", "delta_e_kj_per_mol": 22.27}
{"conformer": "3", "shape": "differs in other angles", "delta_e_kj_per_mol": 28.30}

**COc1ccc([C@H](O)CC(=O)C[Si](C)(C)C)cc1**

{"conformer": "1", "shape": "C1-O2-C3-C4 180°; C5-C6-C7-O8 -163°; C6-C7-O8-H25 -179°; C6-C7-C9-C10 -176°; C7-C9-C10-O11 -18°; hydrogen bond O8-H···O11 1.99 Å", "delta_e_kj_per_mol": 0.00}
{"conformer": "2", "shape": "C1-O2-C3-C4 -1°; C5-C6-C7-O8 -145°; C6-C7-O8-H25 55°; C6-C7-C9-C10 -71°; C7-C9-C10-O11 -23°", "delta_e_kj_per_mol": 1.67}
{"conformer": "3", "shape": "C1-O2-C3-C4 0°; C5-C6-C7-O8 -159°; C6-C7-O8-H25 -92°; C6-C7-C9-C10 61°; C7-C9-C10-O11 67°; hydrogen bond O8-H···O11 1.98 Å", "delta_e_kj_per_mol": 6.61}
{"conformer": "4", "shape": "C1-O2-C3-C4 180°; C5-C6-C7-O8 22°; C6-C7-O8-H25 -79°; C6-C7-C9-C10 64°; C7-C9-C10-O11 36°; hydrogen bond O8-H···O11 1.92 Å", "delta_e_kj_per_mol": 10.11}
{"conformer": "5", "shape": "C1-O2-C3-C4 179°; C5-C6-C7-O8 -6°; C6-C7-O8-H25 -70°; C6-C7-C9-C10 65°; C7-C9-C10-O11 19°; hydrogen bond O8-H···O11 1.98 Å", "delta_e_kj_per_mol": 10.84}

**CC(=O)[C@H]1CCCC[C@H]1C(F)(F)F**

{"conformer": "1", "shape": "C1-C2-C4-C5 119°; C8-C9-C10-F11 62°; C2 on C4 axial; C10 on C9 equatorial", "delta_e_kj_per_mol": 0.00}
{"conformer": "2", "shape": "C1-C2-C4-C5 168°; C8-C9-C10-F11 -55°; C2 on C4 equatorial; C10 on C9 axial", "delta_e_kj_per_mol": 7.28}
{"conformer": "3", "shape": "C1-C2-C4-C5 -19°; C8-C9-C10-F11 65°; C2 on C4 equatorial; C10 on C9 axial", "delta_e_kj_per_mol": 8.03}
{"conformer": "4", "shape": "C1-C2-C4-C5 -58°; C8-C9-C10-F11 62°; C2 on C4 axial; C10 on C9 equatorial", "delta_e_kj_per_mol": 17.23}
{"conformer": "5", "shape": "C1-C2-C4-C5 128°; C8-C9-C10-F11 -179°", "delta_e_kj_per_mol": 22.10}